## Enthalpies of homolysis of C=NC(=O)CNC(C)=O (computed, isolated molecules, 298.15 K, ±0.5 kcal/mol)

bond	radicals formed	enthalpy of homolysis (kcal/mol)
C-N	C=[N] + CC(=O)NC[C]=O	75.7
C-C	C=N[C]=O + [CH2]NC(C)=O	64.5
C-N	[CH2]C(=O)N=C + CC([NH])=O	91.0
C-N	C=NC(=O)C[NH] + C[C]=O (acetyl radical)	96.9
C-C	C=NC(=O)CN[C]=O + [CH3] (methyl radical)	89.2
C-H	[CH]=NC(=O)CNC(C)=O + [H] (hydrogen atom)	98.6
C-H	C=NC(=O)[CH]NC(C)=O + [H] (hydrogen atom)	81.0
N-H	C=NC(=O)C[N]C(C)=O + [H] (hydrogen atom)	108.5
C-H	[CH2]C(=O)NCC(=O)N=C + [H] (hydrogen atom)	98.6